Reaction thermochemistry, computed (gas phase, 298.15 K, machine-learned potential, ±0.03 eV)

reaction	heat of reaction (eV)
NC(=O)c1cnc(N)cn1 + chlorine, ClCl = NC(=O)c1cnc(N)c(Cl)n1 + hydrogen chloride, Cl	-1.368
NC(=O)c1cnc(N)cn1 + chlorine, ClCl = NC(=O)c1ncc(N)nc1Cl + hydrogen chloride, Cl	-1.071